# Conformers (calculated, isolated molecules, atoms numbered as in the SMILES, hydrogens last, from a machine-learned potential, ±0.004 eV)

## N[C@]1(NC(=O)Nc2ccccc2)CCC[C@H]1O

{"conformer": "1", "shape": "H18-N1-C2-N3 58°; N1-C2-N3-C4 -59°; C2-N3-C4-O5 -6°; N3-C4-N6-C7 0°; C4-N6-C7-C8 -135°; hydrogen bond N1-H···O5 2.24 Å", "delta_e_ev": 0.000}
{"conformer": "2", "shape": "H18-N1-C2-N3 56°; N1-C2-N3-C4 66°; C2-N3-C4-O5 -3°; N3-C4-N6-C7 -178°; C4-N6-C7-C8 6°; hydrogen bond O17-H···O5 2.20 Å", "delta_e_ev": 0.001}
{"conformer": "3", "shape": "H18-N1-C2-N3 -53°; N1-C2-N3-C4 -65°; C2-N3-C4-O5 13°; N3-C4-N6-C7 -177°; C4-N6-C7-C8 171°; hydrogen bond N1-H···O5 2.29 Å", "delta_e_ev": 0.017}
{"conformer": "4", "shape": "H18-N1-C2-N3 61°; N1-C2-N3-C4 -62°; C2-N3-C4-O5 10°; N3-C4-N6-C7 9°; C4-N6-C7-C8 131°; hydrogen bond N1-H···O5 2.26 Å", "delta_e_ev": 0.040}
{"conformer": "5", "shape": "H18-N1-C2-N3 -52°; N1-C2-N3-C4 -56°; C2-N3-C4-O5 -9°; N3-C4-N6-C7 178°; C4-N6-C7-C8 -171°", "delta_e_ev": 0.042}

## N[C@]1(NC(=O)Nc2ccccc2)CCC[C@@H]1O

{"conformer": "1", "shape": "H18-N1-C2-N3 -77°; N1-C2-N3-C4 61°; C2-N3-C4-O5 17°; N3-C4-N6-C7 -173°; C4-N6-C7-C8 0°; hydrogen bond O17-H···O5 1.84 Å", "delta_e_ev": 0.000}
{"conformer": "2", "shape": "H18-N1-C2-N3 -76°; N1-C2-N3-C4 -68°; C2-N3-C4-O5 -146°; N3-C4-N6-C7 -180°; C4-N6-C7-C8 -176°; hydrogen bond N6-H···N1 1.96 Å", "delta_e_ev": 0.018}
{"conformer": "3", "shape": "H18-N1-C2-N3 161°; N1-C2-N3-C4 65°; C2-N3-C4-O5 18°; N3-C4-N6-C7 -175°; C4-N6-C7-C8 169°; hydrogen bond O17-H···O5 1.84 Å", "delta_e_ev": 0.023}
{"conformer": "4", "shape": "H18-N1-C2-N3 74°; N1-C2-N3-C4 -66°; C2-N3-C4-O5 11°; N3-C4-N6-C7 -176°; C4-N6-C7-C8 -19°; hydrogen bond O17-H···N1 2.09 Å", "delta_e_ev": 0.040}

## COC(=O)[C@H]1C[C@H]([N+](=O)[O-])OC1=O

{"conformer": "1", "shape": "C1-O2-C3-O4 -4°; O2-C3-C5-C6 154°; C6-C7-N8-O9 97°", "delta_e_ev": 0.000}
{"conformer": "2", "shape": "C1-O2-C3-O4 3°; O2-C3-C5-C6 -54°; C6-C7-N8-O9 -82°", "delta_e_ev": 0.061}
{"conformer": "3", "shape": "C1-O2-C3-O4 -2°; O2-C3-C5-C6 155°; C6-C7-N8-O9 98°", "delta_e_ev": 0.108}

## N=C(N)CCCl

{"conformer": "1", "shape": "N1-C2-N3-H8 160°; N1-C2-C4-C5 2°; C2-C4-C5-Cl6 -180°", "delta_e_ev": 0.000}
{"conformer": "2", "shape": "N1-C2-N3-H8 17°; N1-C2-C4-C5 -88°; C2-C4-C5-Cl6 -69°", "delta_e_ev": 0.006}
{"conformer": "3", "shape": "N1-C2-N3-H8 152°; N1-C2-C4-C5 -94°; C2-C4-C5-Cl6 -71°", "delta_e_ev": 0.007}
{"conformer": "4", "shape": "N1-C2-N3-H8 -13°; N1-C2-C4-C5 -100°; C2-C4-C5-Cl6 -179°", "delta_e_ev": 0.017}
{"conformer": "5", "shape": "N1-C2-N3-H8 -147°; N1-C2-C4-C5 -107°; C2-C4-C5-Cl6 65°", "delta_e_ev": 0.045}

13
N=C(N)CCCl conformer 1, 0.000 eV
N -0.987 -0.486 -1.266
C -0.596 0.389 -0.424
N -1.059 1.686 -0.321
C 0.516 0.058 0.536
C 1.071 -1.329 0.305
Cl 2.383 -1.655 1.476
H -1.738 -0.127 -1.854
H -0.904 2.161 0.550
H -1.946 1.885 -0.748
H 0.144 0.140 1.560
H 1.310 0.799 0.431
H 0.315 -2.092 0.444
H 1.492 -1.429 -0.689

13
N=C(N)CCCl conformer 2, 0.006 eV
N 1.025 1.623 0.393
C 0.740 0.511 -0.166
N 1.620 -0.510 -0.470
C -0.685 0.274 -0.596
C -1.532 -0.340 0.503
Cl -1.055 -2.034 0.851
H 2.006 1.659 0.666
H 2.505 -0.480 0.009
H 1.219 -1.431 -0.516
H -1.114 1.247 -0.830
H -0.726 -0.350 -1.488
H -1.424 0.212 1.431
H -2.577 -0.379 0.214

13
N=C(N)CCCl conformer 3, 0.007 eV
N 1.198 -1.669 -0.244
C 0.130 -0.984 -0.086
N -0.874 -1.461 0.722
C -0.162 0.337 -0.761
C 0.226 1.543 0.078
Cl -0.865 1.776 1.479
H 1.802 -1.227 -0.929
H -1.457 -0.774 1.167
H -0.592 -2.226 1.313
H 0.423 0.382 -1.681
H -1.215 0.405 -1.032
H 1.229 1.441 0.480
H 0.158 2.456 -0.506

13
N=C(N)CCCl conformer 4, 0.017 eV
N 1.948 -0.634 0.398
C 0.989 0.083 -0.043
N 1.083 0.650 -1.298
C -0.342 0.302 0.638
C -1.404 -0.587 0.012
Cl -2.987 -0.313 0.790
H 1.700 -1.038 1.294
H 2.008 0.618 -1.692
H 0.595 1.516 -1.444
H -0.650 1.345 0.548
H -0.249 0.073 1.697
H -1.528 -0.378 -1.045
H -1.163 -1.637 0.144

## CC(=O)N[C@H]1C(=O)NC(=O)[C@@H]1c1ccc(N)cc1

{"conformer": "1", "shape": "C1-C2-N4-C5 171°; C2-N4-C5-C6 -51°; C9-C11-C12-C13 -46°; C14-C15-N16-H28 27°", "delta_e_ev": 0.000}
{"conformer": "2", "shape": "C1-C2-N4-C5 172°; C2-N4-C5-C6 -51°; C9-C11-C12-C13 -43°; C14-C15-N16-H28 27°", "delta_e_ev": 0.001}
{"conformer": "3", "shape": "C1-C2-N4-C5 171°; C2-N4-C5-C6 -51°; C9-C11-C12-C13 -49°; C14-C15-N16-H28 -158°", "delta_e_ev": 0.012}
{"conformer": "4", "shape": "C1-C2-N4-C5 -170°; C2-N4-C5-C6 178°; C9-C11-C12-C13 142°; C14-C15-N16-H28 -27°", "delta_e_ev": 0.072}
{"conformer": "5", "shape": "C1-C2-N4-C5 -173°; C2-N4-C5-C6 178°; C9-C11-C12-C13 145°; C14-C15-N16-H28 155°", "delta_e_ev": 0.075}

## C#C[C@]1(C(=C)C#N)[C@@H](C)CC(F)(F)[C@H](O)[C@H]1[C@](N)(F)CN

{"conformer": "1", "shape": "C2-C3-C4-C5 -1°; C11-C14-O15-H32 49°; C14-C16-C17-N18 42°; C16-C17-N18-H34 -69°; C16-C17-C20-N21 177°; C2 on C3 equatorial; C4 on C3 axial; C9 on C8 equatorial; F12 on C11 axial; F13 on C11 equatorial; O15 on C14 equatorial; C17 on C16 equatorial; hydrogen bond N18-H···N21 2.23 Å", "delta_e_ev": 0.000}
{"conformer": "2", "shape": "C2-C3-C4-C5 3°; C11-C14-O15-H32 157°; C14-C16-C17-N18 -85°; C16-C17-N18-H34 -42°; C16-C17-C20-N21 -78°; C2 on C3 equatorial; C4 on C3 axial; C9 on C8 equatorial; F12 on C11 axial; F13 on C11 equatorial; O15 on C14 equatorial; C17 on C16 equatorial; hydrogen bond O15-H···N21 1.91 Å", "delta_e_ev": 0.027}
{"conformer": "3", "shape": "C2-C3-C4-C5 6°; C11-C14-O15-H32 50°; C14-C16-C17-N18 -89°; C16-C17-N18-H34 171°; C16-C17-C20-N21 176°; C2 on C3 equatorial; C4 on C3 axial; C9 on C8 equatorial; F12 on C11 axial; F13 on C11 equatorial; O15 on C14 equatorial; C17 on C16 equatorial; hydrogen bond N18-H···O15 2.16 Å", "delta_e_ev": 0.119}
{"conformer": "4", "shape": "C2-C3-C4-C5 5°; C11-C14-O15-H32 51°; C14-C16-C17-N18 -91°; C16-C17-N18-H34 -54°; C16-C17-C20-N21 177°; C2 on C3 equatorial; C4 on C3 axial; C9 on C8 equatorial; F12 on C11 equatorial; F13 on C11 axial; O15 on C14 equatorial; C17 on C16 equatorial", "delta_e_ev": 0.124}
{"conformer": "5", "shape": "C2-C3-C4-C5 -2°; C11-C14-O15-H32 43°; C14-C16-C17-N18 -177°; C16-C17-N18-H34 -54°; C16-C17-C20-N21 90°; C2 on C3 equatorial; C4 on C3 axial; C9 on C8 equatorial; F12 on C11 equatorial; F13 on C11 axial; O15 on C14 equatorial; C17 on C16 equatorial; hydrogen bond N21-H···O15 2.10 Å", "delta_e_ev": 0.158}